# Isomers (calculated, gas phase, 298.15 K)

## C7H11Br (±0.18 kcal/mol)

isomer,ΔH relative to the lowest isomer listed (kcal/mol)
C=C[C@H]1CC[C@@H](Br)C1,0.5
C=C[C@H]1CC[C@H](Br)C1,0.0

## C5H8BrNO (±0.4 kcal/mol)

isomer,ΔH relative to the lowest isomer listed (kcal/mol)
NC(=O)[C@H]1CC[C@@H]1Br,1.7
CC(=O)N/C=C\CBr,0.0

## C6H11ClO2S (±0.5 kcal/mol)

isomer,ΔH relative to the lowest isomer listed (kcal/mol)
CS(=O)(=O)[C@H]1CC[C@@H]1CCl,25.5
COCCSC(=O)CCCl,16.5
COCCC(=O)SCCCl,15.5
CS(=O)(=O)[C@H]1CC[C@H](Cl)C1,6.5
COC(=O)[C@H](Cl)CCSC,5.5
CSC[C@H](C)OC(=O)CCl,2.1
COC(=O)CC[C@H](Cl)SC,1.2
CSCC(=O)O[C@H](C)CCl,0.0

## C10H15NO2 (±0.2 kcal/mol)

isomer,ΔH relative to the lowest isomer listed (kcal/mol)
C=C[C@H](CC(C)=O)N/C=C/[C@H]1CO1,0.9
C=C[C@H](CC(C)=O)N/C=C/[C@@H]1CO1,0.4
C=C[C@H](CC(C)=O)N/C=C\[C@H]1CO1,0.3
C=C[C@H](CC(C)=O)N/C=C\[C@@H]1CO1,0.0